A molecule relaxed and distorted, calculated positions (nm). Atoms in the order of the SMILES, hydrogens last

## C/C=N\CF

308.2 kJ/mol higher:
atom x y z
C1 -0.1139 0.0518 0.0843
C2 0.0339 0.0928 0.0110
N3 0.1083 0.0372 -0.0486
C4 0.0919 -0.1054 -0.0998
F5 -0.0344 -0.1516 -0.0739
H6 -0.1852 0.0246 0.0119
H7 -0.1420 0.1280 0.1646
H8 -0.0944 -0.0444 0.1338
H9 0.1000 0.1972 0.0645
H10 0.0968 -0.0919 -0.2161
H11 0.1540 -0.1685 -0.0595

Relaxed:
atom x y z
C1 -0.1019 0.0537 0.0889
C2 0.0339 0.0922 0.0362
N3 0.1112 0.0304 -0.0434
C4 0.0841 -0.0950 -0.1030
F5 -0.0393 -0.1528 -0.0732
H6 -0.1739 0.0445 0.0078
H7 -0.1367 0.1298 0.1583
H8 -0.0985 -0.0421 0.1400
H9 0.0727 0.1876 0.0710
H10 0.0876 -0.0828 -0.2112
H11 0.1606 -0.1656 -0.0712